# Calculated bond dissociation enthalpy by substituent (gas phase, 298.15 K, from a machine-learned potential, ±0.02 eV)

| substituent | molecule | product | bond dissociation enthalpy (eV) |
| --- | --- | --- | --- |
| carbamoyl | NC(=O)c1cccc(NCF)c1 | NC(=O)c1[c]ccc(NCF)c1 + [H] | 4.850 |
| dimethylamino | CN(C)c1cccc(NCF)c1 | CN(C)c1[c]ccc(NCF)c1 + [H] | 4.863 |
| tert-butyl | CC(C)(C)c1cccc(NCF)c1 | CC(C)(C)c1[c]ccc(NCF)c1 + [H] | 4.867 |
| methylthio | CSc1cccc(NCF)c1 | CSc1[c]ccc(NCF)c1 + [H] | 4.872 |
| acetyl | CC(=O)c1cccc(NCF)c1 | CC(=O)c1[c]ccc(NCF)c1 + [H] | 4.896 |
| cyclopropyl | FCNc1cccc(C2CC2)c1 | FCNc1cc[c]c(C2CC2)c1 + [H] | 4.902 |
| isopropyl | CC(C)c1cccc(NCF)c1 | CC(C)c1[c]ccc(NCF)c1 + [H] | 4.903 |
| vinyl | C=Cc1cccc(NCF)c1 | C=Cc1[c]ccc(NCF)c1 + [H] | 4.910 |
| aminomethyl | NCc1cccc(NCF)c1 | NCc1[c]ccc(NCF)c1 + [H] | 4.921 |
| phenyl | FCNc1cccc(-c2ccccc2)c1 | FCNc1cc[c]c(-c2ccccc2)c1 + [H] | 4.923 |
| methyl | Cc1cccc(NCF)c1 | Cc1[c]ccc(NCF)c1 + [H] | 4.923 |
| ethyl | CCc1cccc(NCF)c1 | CCc1[c]ccc(NCF)c1 + [H] | 4.923 |
| benzyl | FCNc1cccc(Cc2ccccc2)c1 | FCNc1cc[c]c(Cc2ccccc2)c1 + [H] | 4.925 |
| methoxy | COc1cccc(NCF)c1 | COc1[c]ccc(NCF)c1 + [H] | 4.925 |
| hydroxymethyl | OCc1cccc(NCF)c1 | OCc1[c]ccc(NCF)c1 + [H] | 4.927 |
| H | FCNc1ccccc1 | FCNc1cc[c]cc1 + [H] | 4.927 |
| mercapto | FCNc1cccc(S)c1 | FCNc1cc[c]c(S)c1 + [H] | 4.937 |
| acetamido | CC(=O)Nc1cccc(NCF)c1 | CC(=O)Nc1[c]ccc(NCF)c1 + [H] | 4.943 |
| amino | Nc1cccc(NCF)c1 | Nc1[c]ccc(NCF)c1 + [H] | 4.952 |
| hydroxy | Oc1cccc(NCF)c1 | Oc1[c]ccc(NCF)c1 + [H] | 4.955 |
| formyl | O=Cc1cccc(NCF)c1 | O=Cc1[c]ccc(NCF)c1 + [H] | 4.961 |
| methoxycarbonyl | COC(=O)c1cccc(NCF)c1 | COC(=O)c1[c]ccc(NCF)c1 + [H] | 4.972 |
| carboxy | O=C(O)c1cccc(NCF)c1 | O=C(O)c1[c]ccc(NCF)c1 + [H] | 4.979 |
| ethynyl | C#Cc1cccc(NCF)c1 | C#Cc1[c]ccc(NCF)c1 + [H] | 4.983 |
| bromo | FCNc1cccc(Br)c1 | FCNc1cc[c]c(Br)c1 + [H] | 4.988 |
| trifluoromethyl | FCNc1cccc(C(F)(F)F)c1 | FCNc1cc[c]c(C(F)(F)F)c1 + [H] | 4.993 |
| chloro | FCNc1cccc(Cl)c1 | FCNc1cc[c]c(Cl)c1 + [H] | 5.006 |
| cyano | N#Cc1cccc(NCF)c1 | N#Cc1[c]ccc(NCF)c1 + [H] | 5.009 |
| methylsulfonyl | CS(=O)(=O)c1cccc(NCF)c1 | CS(=O)(=O)c1[c]ccc(NCF)c1 + [H] | 5.009 |
| acetoxy | CC(=O)Oc1cccc(NCF)c1 | CC(=O)Oc1[c]ccc(NCF)c1 + [H] | 5.016 |
| fluoro | FCNc1cccc(F)c1 | FCNc1cc[c]c(F)c1 + [H] | 5.039 |
| nitro | O=[N+]([O-])c1cccc(NCF)c1 | O=[N+]([O-])c1[c]ccc(NCF)c1 + [H] | 5.052 |